# Calculated proton affinity by substituent (gas phase, 298.15 K, from a machine-learned potential, ±0.4 kcal/mol)

substituent	molecule	product	proton affinity (kcal/mol)
chloro	O=C(O)[SiH2]OCCl	O=C(O)[SiH2][OH+]CCl	181.4
bromo	O=C(O)[SiH2]OCBr	O=C(O)[SiH2][OH+]CBr	183.9
mercapto	O=C(O)[SiH2]OCS	O=C(O)[SiH2][OH+]CS	189.9
H	CO[SiH2]C(=O)O	C[OH+][SiH2]C(=O)O	190.9
tert-butyl	CC(C)(C)CO[SiH2]C(=O)O	CC(C)(C)C[OH+][SiH2]C(=O)O	196.6
methoxymethyl	COCCO[SiH2]C(=O)O	COCC[OH+][SiH2]C(=O)O	197.5